Conformers, computed (isolated molecules, atoms numbered as in the SMILES, hydrogens last, machine-learned potential, ±0.4 kJ/mol):

C=C/C=C(\CO)C(=O)c1ccco1

conformer: shape | ΔE (kJ/mol)
1: C1-C2-C3-C4 -180°; C3-C4-C5-O6 -102°; C4-C5-O6-H20 -61°; C3-C4-C7-O8 153°; C4-C7-C9-C10 167°; hydrogen bond O6-H···O8 2.14 Å | 0.00
2: C1-C2-C3-C4 177°; C3-C4-C5-O6 138°; C4-C5-O6-H20 68°; C3-C4-C7-O8 151°; C4-C7-C9-C10 -25°; hydrogen bond O6-H···O8 2.17 Å | 4.00
3: C1-C2-C3-C4 179°; C3-C4-C5-O6 76°; C4-C5-O6-H20 64°; C3-C4-C7-O8 30°; C4-C7-C9-C10 -169° | 7.87
4: C1-C2-C3-C4 38°; C3-C4-C5-O6 -92°; C4-C5-O6-H20 -62°; C3-C4-C7-O8 143°; C4-C7-C9-C10 -21° | 11.52
5: C1-C2-C3-C4 177°; C3-C4-C5-O6 -85°; C4-C5-O6-H20 47°; C3-C4-C7-O8 -24°; C4-C7-C9-C10 -17° | 12.86

FC(F)[C@H]1C[C@H]2CN[C@H](OCC3CCCCC3)[C@H](Cl)[C@@H]2CO1

1: F1-C2-C4-C5 66°; N8-C9-O10-C11 69°; C9-O10-C11-C12 116°; O10-C11-C12-C13 60°; C2 on C4 equatorial; C7 on C6 equatorial; C18 on C20 equatorial; C5 on C6 equatorial; O10 on C9 equatorial; Cl19 on C18 axial; C21 on C20 equatorial; C11 on C12 equatorial | 0.00
2: F1-C2-C4-C5 -62°; N8-C9-O10-C11 73°; C9-O10-C11-C12 -176°; O10-C11-C12-C13 -58°; C2 on C4 equatorial; C7 on C6 equatorial; C18 on C20 equatorial; C5 on C6 equatorial; O10 on C9 equatorial; Cl19 on C18 axial; C21 on C20 equatorial; C11 on C12 equatorial | 2.72
3: F1-C2-C4-C5 -63°; N8-C9-O10-C11 175°; C9-O10-C11-C12 -174°; O10-C11-C12-C13 -61°; C2 on C4 equatorial; C7 on C6 equatorial; C18 on C20 equatorial; C5 on C6 equatorial; O10 on C9 equatorial; Cl19 on C18 axial; C21 on C20 equatorial; C11 on C12 equatorial | 10.82
4: F1-C2-C4-C5 67°; N8-C9-O10-C11 -22°; C9-O10-C11-C12 -177°; O10-C11-C12-C13 62°; C2 on C4 equatorial; C7 on C6 equatorial; C18 on C20 equatorial; C5 on C6 equatorial; O10 on C9 equatorial; Cl19 on C18 axial; C21 on C20 equatorial; C11 on C12 equatorial | 14.16
5: F1-C2-C4-C5 -62°; N8-C9-O10-C11 -179°; C9-O10-C11-C12 -61°; O10-C11-C12-C13 -54°; C2 on C4 equatorial; C7 on C6 equatorial; C18 on C20 equatorial; C5 on C6 equatorial; O10 on C9 equatorial; Cl19 on C18 axial; C21 on C20 equatorial; C11 on C12 equatorial | 14.19

FC(F)[C@H]1C[C@H]2CN[C@@H](OCC3CCCCC3)[C@@H](Cl)[C@@H]2CO1

1: F1-C2-C4-C5 172°; N8-C9-O10-C11 -77°; C9-O10-C11-C12 -176°; O10-C11-C12-C13 -174° | 0.00
2: F1-C2-C4-C5 171°; N8-C9-O10-C11 -78°; C9-O10-C11-C12 -180°; O10-C11-C12-C13 -60° | 0.73
3: F1-C2-C4-C5 68°; N8-C9-O10-C11 -104°; C9-O10-C11-C12 -176°; O10-C11-C12-C13 -174° | 1.95
4: F1-C2-C4-C5 173°; N8-C9-O10-C11 -141°; C9-O10-C11-C12 143°; O10-C11-C12-C13 -60° | 7.07
5: F1-C2-C4-C5 173°; N8-C9-O10-C11 -69°; C9-O10-C11-C12 179°; O10-C11-C12-C13 60° | 10.02

FC(F)[C@H]1C[C@@H]2CN[C@H](OCC3CCCCC3)[C@H](Cl)[C@H]2CO1

1: F1-C2-C4-C5 64°; N8-C9-O10-C11 109°; C9-O10-C11-C12 -72°; O10-C11-C12-C13 -180°; C2 on C4 axial; C7 on C6 equatorial; C18 on C20 equatorial; C5 on C6 equatorial; O10 on C9 axial; Cl19 on C18 equatorial; C21 on C20 equatorial; C11 on C12 equatorial | 0.00
2: F1-C2-C4-C5 174°; N8-C9-O10-C11 121°; C9-O10-C11-C12 179°; O10-C11-C12-C13 62°; C2 on C4 axial; C7 on C6 equatorial; C18 on C20 equatorial; C5 on C6 equatorial; O10 on C9 axial; Cl19 on C18 equatorial; C21 on C20 equatorial; C11 on C12 equatorial | 3.06
3: F1-C2-C4-C5 174°; N8-C9-O10-C11 108°; C9-O10-C11-C12 -73°; O10-C11-C12-C13 180°; C2 on C4 axial; C7 on C6 equatorial; C18 on C20 equatorial; C5 on C6 equatorial; O10 on C9 axial; Cl19 on C18 equatorial; C21 on C20 equatorial; C11 on C12 equatorial | 3.34
4: F1-C2-C4-C5 -61°; N8-C9-O10-C11 92°; C9-O10-C11-C12 89°; O10-C11-C12-C13 62°; C2 on C4 axial; C7 on C6 equatorial; C18 on C20 equatorial; C5 on C6 equatorial; O10 on C9 axial; Cl19 on C18 equatorial; C21 on C20 equatorial; C11 on C12 equatorial | 6.35
5: F1-C2-C4-C5 -61°; N8-C9-O10-C11 110°; C9-O10-C11-C12 -180°; O10-C11-C12-C13 -61°; C2 on C4 axial; C7 on C6 equatorial; C18 on C20 equatorial; C5 on C6 equatorial; O10 on C9 axial; Cl19 on C18 equatorial; C21 on C20 equatorial; C11 on C12 equatorial | 6.90

Cc1ccc(/C(COc2ccccc2)=N/O)cc1

1: C4-C5-C6-C7 154°; C5-C6-C7-O8 -41°; C6-C7-O8-C9 -67°; C7-O8-C9-C10 173°; C6-N15-O16-H31 -180° | 0.00
2: C4-C5-C6-C7 -24°; C5-C6-C7-O8 -42°; C6-C7-O8-C9 -69°; C7-O8-C9-C10 176°; C6-N15-O16-H31 -180° | 0.02
3: C4-C5-C6-C7 156°; C5-C6-C7-O8 -41°; C6-C7-O8-C9 -67°; C7-O8-C9-C10 -8°; C6-N15-O16-H31 -179° | 0.03
4: C4-C5-C6-C7 -26°; C5-C6-C7-O8 -41°; C6-C7-O8-C9 -67°; C7-O8-C9-C10 173°; C6-N15-O16-H31 -180° | 0.10
5: C4-C5-C6-C7 -29°; C5-C6-C7-O8 -34°; C6-C7-O8-C9 -66°; C7-O8-C9-C10 175°; C6-N15-O16-H31 -180° | 0.38

Cc1ccc(/C(COc2ccccc2)=N\O)cc1

1: C4-C5-C6-C7 -34°; C5-C6-C7-O8 -43°; C6-C7-O8-C9 -65°; C7-O8-C9-C10 -11°; C6-N15-O16-H31 -177° | 0.00
2: C4-C5-C6-C7 -34°; C5-C6-C7-O8 -42°; C6-C7-O8-C9 -64°; C7-O8-C9-C10 -12°; C6-N15-O16-H31 -177° | 0.03
3: C4-C5-C6-C7 139°; C5-C6-C7-O8 -43°; C6-C7-O8-C9 -65°; C7-O8-C9-C10 169°; C6-N15-O16-H31 -177° | 0.11
4: C4-C5-C6-C7 -120°; C5-C6-C7-O8 -56°; C6-C7-O8-C9 -73°; C7-O8-C9-C10 177°; C6-N15-O16-H31 177° | 2.28
5: C4-C5-C6-C7 90°; C5-C6-C7-O8 49°; C6-C7-O8-C9 71°; C7-O8-C9-C10 5°; C6-N15-O16-H31 -179° | 3.71